## Calculated enthalpies of isomers of C16H22N6O2 (isolated molecules, 298.15 K, ±1 kcal/mol)

isomer,relative enthalpy (kcal/mol)
C=CON(c1ncn[nH]1)[C@](C(=O)c1ccncc1)(C(C)C)N(C)C,85.0
OCC[C@H]1CCC[C@H](Oc2cc(NCc3ccnnn3)cnn2)C1,69.1
O=C(N[C@H]1CC[C@H]2CCCCC[C@@H]2c2[nH]ncc2C1)c1nnon1,58.8
CC(C)[C@H]1CCN[C@H]1Oc1ccccc1NC(=O)Nc1c[nH]nn1,7.3
O=C(Nc1coc(NCc2cccnc2)n1)N[C@H]1CCCNCC1,0.0